# Bond lengths and angles, calculated (gas phase, atoms numbered as in the SMILES, hydrogens last)

## COc1cccc(C(C)(C)C)c1C#N

| bond | length (Å) |
| --- | --- |
| C1-O2 | 1.416 |
| O2-C3 | 1.349 |
| C3:C4 | 1.390 |
| C4:C5 | 1.387 |
| C5:C6 | 1.388 |
| C6:C7 | 1.396 |
| C7-C8 | 1.530 |
| C8-C9 | 1.534 |
| C8-C10 | 1.529 |
| C8-C11 | 1.535 |
| C7:C12 | 1.408 |
| C12-C13 | 1.433 |
| C13#N14 | 1.159 |
| C12:C3 | 1.408 |

| angle | value (degrees) |
| --- | --- |
| C1-O2-C3 | 117.4 |
| O2-C3-C4 | 124.3 |
| O2-C3-C12 | 115.4 |
| C4-C3-C12 | 120.2 |
| C3-C4-C5 | 118.5 |
| C4-C5-C6 | 121.4 |
| C5-C6-C7 | 121.5 |
| C6-C7-C8 | 121.0 |
| C6-C7-C12 | 116.9 |
| C8-C7-C12 | 122.0 |
| C7-C8-C9 | 110.1 |
| C7-C8-C10 | 111.5 |
| C7-C8-C11 | 110.1 |
| C9-C8-C10 | 107.3 |

## C[S@@](=O)[C@H](N)CS

| bond | length (Å) |
| --- | --- |
| C1-S2 | 1.794 |
| S2=O3 | 1.489 |
| S2-C4 | 1.864 |
| C4-N5 | 1.434 |
| C4-C6 | 1.520 |
| C6-S7 | 1.809 |

| angle | value (degrees) |
| --- | --- |
| C1-S2-O3 | 106.4 |
| C1-S2-C4 | 97.0 |
| O3-S2-C4 | 103.8 |
| S2-C4-N5 | 110.8 |
| S2-C4-C6 | 106.0 |
| N5-C4-C6 | 110.8 |
| C4-C6-S7 | 112.4 |

## CC/C(O)=C\C(=O)Cc1cccs1

| bond | length (Å) |
| --- | --- |
| C1-C2 | 1.529 |
| C2-C3 | 1.491 |
| C3-O4 | 1.353 |
| C3=C5 | 1.350 |
| C5-C6 | 1.461 |
| C6=O7 | 1.220 |
| C6-C8 | 1.529 |
| C8-C9 | 1.495 |
| C9:C10 | 1.368 |
| C10:C11 | 1.423 |
| C11:C12 | 1.365 |
| C12:S13 | 1.713 |
| S13:C9 | 1.721 |

| angle | value (degrees) |
| --- | --- |
| C1-C2-C3 | 111.0 |
| C2-C3-O4 | 111.3 |
| C2-C3-C5 | 127.3 |
| O4-C3-C5 | 121.3 |
| C3-C5-C6 | 124.4 |
| C5-C6-O7 | 124.7 |
| C5-C6-C8 | 115.8 |
| O7-C6-C8 | 119.5 |
| C6-C8-C9 | 114.1 |
| C8-C9-C10 | 128.3 |
| C8-C9-S13 | 121.0 |
| C10-C9-S13 | 110.6 |
| C9-C10-C11 | 113.2 |
| C10-C11-C12 | 112.3 |